Electron affinities of radicals (calculated, gas phase, 298.15 K, ±1.8 kJ/mol)

{"radical": "COCC([NH])CO", "anion": "COCC([NH-])CO", "electron_affinity_kj_per_mol": 143}
{"radical": "COCC(N)C[O]", "anion": "COCC(N)C[O-]", "electron_affinity_kj_per_mol": 205}
{"radical": "OC([S])OC(F)(F)F", "anion": "OC([S-])OC(F)(F)F", "electron_affinity_kj_per_mol": 309}